Reaction thermochemistry (calculated, gas phase, 298.15 K, ±0.03 eV)

reaction	type	reaction enthalpy (eV)
COC(=O)c1cccc(C=CCS)c1 + C=CC=C -> COC(=O)c1cccc(C2CC=CCC2CS)c1	Diels-Alder reaction with 1,3-butadiene	-1.617
COC(=O)c1cccc(C=CCS)c1 + BrBr -> COC(=O)c1cccc(C(Br)C(Br)CS)c1	addition of bromine to the C=C bond	-1.134
COC(=O)c1cccc(C=CCS)c1 + Br -> COC(=O)c1cccc(CC(Br)CS)c1	addition of hydrogen bromide to the C=C bond	-0.693
COC(=O)c1cccc(C=CCS)c1 + ClCl -> O=C(OCCl)c1cccc(C=CCS)c1 + Cl	chlorination of a saturated carbon	-1.219
NCC1CCN1 + C -> CC1CCN1 + CN	exchange of groups with methane	0.242
NCC1CCN1 + ClCl -> NC(Cl)C1CCN1 + Cl	chlorination of a saturated carbon	-1.550
NCC1CCN1 + ClCl -> NCC1(Cl)CCN1 + Cl	chlorination of a saturated carbon	-1.540
COC(=O)CNCC(=O)O + ClCl -> O=C(O)CNCC(=O)OCCl + Cl	chlorination of a saturated carbon	-1.165
COC(=O)CNCC(=O)O + O -> CO + O=C(O)CNCC(=O)O	hydrolysis of the C(=O)-O bond	0.251
COC(=O)CNCC(=O)O -> CNCC(=O)OC + O=C=O	loss of carbon dioxide	-0.278
COC(=O)CNCC(=O)O + C -> CC(=O)O + CNCC(=O)OC	exchange of groups with methane	0.116
Cc1cc([N+](=O)[O-])no1 + O[N+](=O)[O-] -> Cc1onc([N+](=O)[O-])c1[N+](=O)[O-] + O	nitration of the aromatic ring with nitric acid	-0.767
Cc1cc([N+](=O)[O-])no1 + 3 [H][H] -> Cc1cc(N)no1 + 2 O	reduction of the nitro group with hydrogen	-5.170
Cc1cc([N+](=O)[O-])no1 + ClCl -> O=[N+]([O-])c1cc(CCl)on1 + Cl	chlorination of a saturated carbon	-0.955
C#Cc1cnc([N+](=O)[O-])cn1 + [H][H] -> C=Cc1cnc([N+](=O)[O-])cn1	hydrogenation of the C#C bond to C=C	-1.970
C#Cc1cnc([N+](=O)[O-])cn1 + O[N+](=O)[O-] -> C#Cc1ncc([N+](=O)[O-])nc1[N+](=O)[O-] + O	nitration of the aromatic ring with nitric acid	-0.856
C#Cc1cnc([N+](=O)[O-])cn1 + 3 [H][H] -> C#Cc1cnc(N)cn1 + 2 O	reduction of the nitro group with hydrogen	-5.242
O=C=CCc1ccc([N+](=O)[O-])cc1 + ClCl -> O=C=CCc1ccc([N+](=O)[O-])cc1Cl + Cl	chlorination of the aromatic ring	-1.237
O=C=CCc1ccc([N+](=O)[O-])cc1 + ClCl -> O=C=CC(Cl)c1ccc([N+](=O)[O-])cc1 + Cl	chlorination of a saturated carbon	-1.231
O=C=CCc1ccc([N+](=O)[O-])cc1 + C -> CC=C=O + Cc1ccc([N+](=O)[O-])cc1	exchange of groups with methane	0.083
O=C=CCc1ccc([N+](=O)[O-])cc1 + C -> C=C=O + CCc1ccc([N+](=O)[O-])cc1	exchange of groups with methane	0.009